Calculated reaction enthalpies from bond strengths (isolated molecules, 298.15 K, bond dissociation enthalpies in kJ/mol, from a machine-learned potential, ±3 kJ/mol)

CC(=O)Oc1cccc(Cl)n1 + ammonia (N) -> CC(=O)Oc1ccc(N)c(Cl)n1 + hydrogen ([H][H])
Broken: C-H in CC(=O)Oc1cccc(Cl)n1 483.7, N-H in ammonia (N) 448.6
Formed: C-N in CC(=O)Oc1ccc(N)c(Cl)n1 450.8, H-H in hydrogen ([H][H]) 435.4
ΔH = 932.3 - 886.2 = 46.1 kJ/mol

COC(=O)c1oc(N)cc1Cc1ccccc1 + hydrogen chloride (Cl) -> chlorobenzene (Clc1ccccc1) + COC(=O)c1oc(N)cc1C
Broken: C-C in COC(=O)c1oc(N)cc1Cc1ccccc1 378.5, Cl-H in hydrogen chloride (Cl) 431.1
Formed: C-Cl in chlorobenzene (Clc1ccccc1) 405.4, C-H in COC(=O)c1oc(N)cc1C 371.7
ΔH = 809.6 - 777.1 = 32.5 kJ/mol